Proton affinities of CC(C(=O)O)[N+](=O)[O-], calculated (isolated molecules, 298.15 K, ±0.5 kcal/mol):

{"ion_formed": "CC(C(O)=[OH+])[N+](=O)[O-]", "atom": "O", "proton_affinity_kcal_per_mol": 188.1}